## Electron affinities of radicals, calculated (gas phase, 298.15 K, ±0.019 eV)

| radical | anion | electron affinity (eV) |
| --- | --- | --- |
| CC(=C=O)[CH]C#N | CC(=C=O)[CH-]C#N | 1.494 |
| CC(=C=O)C([NH])=O | CC(=C=O)C([NH-])=O | 2.946 |